# Enthalpies of isomers (calculated, isolated molecules, 298.15 K)

## C8H8O2S (±0.2 kcal/mol)

isomer,enthalpy above the lowest of these (kcal/mol)
CC(=O)[C@H]1O[C@H]1c1cccs1,1.6
CC(=O)[C@H]1O[C@@H]1c1cccs1,0.0

## C9H7F3O2 (±0.6 kcal/mol)

isomer,enthalpy above the lowest of these (kcal/mol)
FC(F)(F)c1ccc([C@H]2COO2)cc1,60.9
FC(F)(F)[C@H]1O[C@@H]1Oc1ccccc1,11.9
FC(F)(F)O[C@H]1O[C@@H]1c1ccccc1,3.1
O[C@H]1O[C@H]1c1ccc(C(F)(F)F)cc1,0.5
O=C(COc1ccccc1)C(F)(F)F,0.0

## C11H9F2NO4 (±0.3 kcal/mol)

isomer,enthalpy above the lowest of these (kcal/mol)
O=C(/C=C(/O)C(F)F)Cc1ccc([N+](=O)[O-])cc1,8.0
O=C(/C=C(\O)C(F)F)Cc1ccc([N+](=O)[O-])cc1,0.0